Conformers, calculated (gas phase, atoms numbered as in the SMILES, hydrogens last, ±0.1 kcal/mol)

NCNc1cccc(S)c1

conformer,shape,ΔE (kcal/mol)
1,H11-N1-C2-N3 60°; N1-C2-N3-C4 61°; C2-N3-C4-C5 -159°; C7-C8-S9-H19 0°,0.00
2,H11-N1-C2-N3 59°; N1-C2-N3-C4 -61°; C2-N3-C4-C5 -25°; C7-C8-S9-H19 4°,0.02
3,H11-N1-C2-N3 -58°; N1-C2-N3-C4 61°; C2-N3-C4-C5 -158°; C7-C8-S9-H19 -176°,0.12
4,H11-N1-C2-N3 -59°; N1-C2-N3-C4 61°; C2-N3-C4-C5 25°; C7-C8-S9-H19 176°,0.18

COCCOC(=S)Cc1ccco1

conformer,shape,ΔE (kcal/mol)
1,C1-O2-C3-C4 -172°; O2-C3-C4-O5 68°; C3-C4-O5-C6 82°; C4-O5-C6-S7 7°; O5-C6-C8-C9 73°,0.00
2,C1-O2-C3-C4 176°; O2-C3-C4-O5 -69°; C3-C4-O5-C6 169°; C4-O5-C6-S7 5°; O5-C6-C8-C9 65°,0.21
3,C1-O2-C3-C4 -75°; O2-C3-C4-O5 78°; C3-C4-O5-C6 -176°; C4-O5-C6-S7 -3°; O5-C6-C8-C9 -46°,0.34
4,C1-O2-C3-C4 177°; O2-C3-C4-O5 -72°; C3-C4-O5-C6 -178°; C4-O5-C6-S7 2°; O5-C6-C8-C9 75°,0.88
5,C1-O2-C3-C4 180°; O2-C3-C4-O5 176°; C3-C4-O5-C6 87°; C4-O5-C6-S7 4°; O5-C6-C8-C9 90°,1.37

COC(=O)c1ccc(C#N)nn1

conformer,shape,ΔE (kcal/mol)
1,C1-O2-C3-O4 0°; O2-C3-C5-C6 -179°,0.00
2,C1-O2-C3-O4 0°; O2-C3-C5-C6 -1°,1.83
3,C1-O2-C3-O4 167°; O2-C3-C5-C6 150°,7.51

CC(=O)Cc1ccc(-c2ccncc2)o1

conformer,shape,ΔE (kcal/mol)
1,C1-C2-C4-C5 40°; C2-C4-C5-C6 -116°; C7-C8-C9-C10 0°,0.00
2,C1-C2-C4-C5 46°; C2-C4-C5-C6 92°; C7-C8-C9-C10 -1°,0.15
3,C1-C2-C4-C5 -65°; C2-C4-C5-C6 -90°; C7-C8-C9-C10 -176°,0.31
4,C1-C2-C4-C5 -170°; C2-C4-C5-C6 -1°; C7-C8-C9-C10 1°,0.99

CN[C@@H]1Oc2snnc2[C@]1(O)NC(=O)c1nc([N+](=O)[O-])c[nH]1

conformer,shape,ΔE (kcal/mol)
1,C1-N2-C3-O4 46°; C9-C10-O11-H28 -70°; C9-C10-N12-C13 79°; C10-N12-C13-O14 -2°; N12-C13-C15-N16 -1°; hydrogen bond O11-H···O14 2.09 Å,0.00
2,C1-N2-C3-O4 -68°; C9-C10-O11-H28 -69°; C9-C10-N12-C13 78°; C10-N12-C13-O14 -2°; N12-C13-C15-N16 -2°; hydrogen bond O11-H···O14 2.09 Å,0.03
3,C1-N2-C3-O4 -68°; C9-C10-O11-H28 -42°; C9-C10-N12-C13 -49°; C10-N12-C13-O14 -5°; N12-C13-C15-N16 1°; hydrogen bond N2-H···O14 2.17 Å,0.89
4,C1-N2-C3-O4 -68°; C9-C10-O11-H28 -64°; C9-C10-N12-C13 52°; C10-N12-C13-O14 -162°; N12-C13-C15-N16 20°; hydrogen bond O11-H···N16 1.87 Å,0.91

O=C1NC(=O)[C@@H](c2cccs2)[C@@H]1c1cccs1

conformer,shape,ΔE (kcal/mol)
1,C4-C6-C7-C8 -4°; C6-C12-C13-C14 120°,0.00
2,C4-C6-C7-C8 11°; C6-C12-C13-C14 -115°,0.62
3,C4-C6-C7-C8 65°; C6-C12-C13-C14 113°,0.99